## Geometry (calculated, isolated molecules, Å, at the energy minimum)

40
C14H17Cl2N3O3S
Cl 0.70 -0.32 -3.80
H 1.65 2.24 -0.51
C 0.50 -3.71 -1.06
C -0.35 -1.77 -0.09
C 2.67 -1.71 -2.64
C -1.14 1.39 -0.48
C 2.76 0.01 -0.60
H -3.19 1.75 3.39
H -2.74 2.81 -0.72
H 1.42 -4.29 -1.02
C 3.53 -1.86 -1.55
O 0.67 -2.65 -0.12
H 0.33 -3.32 -2.06
H 0.71 -0.91 1.61
H 2.64 -2.41 -3.45
N 3.60 -1.02 -0.54
H -0.45 1.87 -1.18
H 2.62 2.79 0.89
N -1.72 0.39 2.79
Cl 4.57 -3.23 -1.50
N 1.87 0.26 -1.56
O 2.86 0.84 0.43
H -1.70 2.49 2.85
H -3.68 1.16 0.93
C -1.38 -0.08 1.48
H -1.68 0.63 -1.04
C -3.05 2.00 1.25
H -0.35 -4.33 -0.77
H -3.73 2.83 1.42
C -0.14 -0.74 0.96
O -1.29 -1.82 -0.84
C -2.11 2.44 0.10
S 0.65 1.81 1.64
C 2.00 1.99 0.49
H -2.22 -0.39 0.86
C -2.41 1.69 2.62
H -2.32 -0.27 3.26
C 1.85 -0.61 -2.56
C -0.44 0.74 0.69
H -1.53 3.29 0.46
SMILES: COC(=O)[C@@H]1[C@H]2NCCCC[C@@]21SCOc1nc(Cl)cc(Cl)n1